Conformers (computed, gas phase, atoms numbered as in the SMILES, hydrogens last, ±0.1 kcal/mol)

**CC(=O)NCC(=O)/C=C\CS(C)(=O)=O**

conformer: shape | relative energy (kcal/mol)
1: C1-C2-N4-C5 -172°; C2-N4-C5-C6 96°; N4-C5-C6-O7 140°; C5-C6-C8-C9 133°; C8-C9-C10-S11 -85°; hydrogen bond N4-H···O13 2.15 Å | 0.00
2: C1-C2-N4-C5 180°; C2-N4-C5-C6 180°; N4-C5-C6-O7 -1°; C5-C6-C8-C9 -165°; C8-C9-C10-S11 -108° | 0.57
3: C1-C2-N4-C5 -172°; C2-N4-C5-C6 63°; N4-C5-C6-O7 22°; C5-C6-C8-C9 169°; C8-C9-C10-S11 -101° | 0.80
4: C1-C2-N4-C5 168°; C2-N4-C5-C6 -72°; N4-C5-C6-O7 -13°; C5-C6-C8-C9 -160°; C8-C9-C10-S11 -108° | 1.82
5: C1-C2-N4-C5 179°; C2-N4-C5-C6 -179°; N4-C5-C6-O7 0°; C5-C6-C8-C9 -170°; C8-C9-C10-S11 151° | 2.70

**CN(CS)C(=O)C[N+](=O)[O-]**

1: C1-N2-C3-S4 77°; N2-C3-S4-H16 71°; C1-N2-C5-O6 -165°; N2-C5-C7-N8 -70°; C5-C7-N8-O9 156° | 0.00
2: C1-N2-C3-S4 -78°; N2-C3-S4-H16 -73°; C1-N2-C5-O6 163°; N2-C5-C7-N8 -175°; C5-C7-N8-O9 -92° | 0.69
3: C1-N2-C3-S4 -83°; N2-C3-S4-H16 -74°; C1-N2-C5-O6 165°; N2-C5-C7-N8 -80°; C5-C7-N8-O9 75° | 1.08
4: C1-N2-C3-S4 92°; N2-C3-S4-H16 -65°; C1-N2-C5-O6 5°; N2-C5-C7-N8 -91°; C5-C7-N8-O9 52° | 2.09
5: C1-N2-C3-S4 71°; N2-C3-S4-H16 -82°; C1-N2-C5-O6 -166°; N2-C5-C7-N8 177°; C5-C7-N8-O9 92° | 2.38